Bond dissociation enthalpy by substituent (calculated, isolated molecules, 298.15 K, ±2 kJ/mol)

substituent,molecule,product,bond dissociation enthalpy (kJ/mol)
4-methylphenyl,COC(CC=O)Cc1ccc(C)cc1,CO[CH]CC=O + [CH2]c1ccc(C)cc1,308.9
methoxy,COCC(CC=O)OC,[CH2]OC + CO[CH]CC=O,340.0
2-hydroxyethyl,COC(CC=O)CCCO,CO[CH]CC=O + [CH2]CCO,357.7
acetoxy,COC(CC=O)COC(C)=O,CO[CH]CC=O + [CH2]OC(C)=O,358.1
H,COC(C)CC=O,CO[CH]CC=O + [CH3],358.9